Computed isomers (gas phase, 298.15 K)

C11H19F (±2 kJ/mol):

isomer: ΔH relative to the lowest isomer listed (kJ/mol)
C=C[C@@H]1CCC[C@](F)(C(C)C)C1: 42
F[C@@H]1CC[C@H]2CCCCCC[C@H]21: 34
F[C@@H]1CC[C@@H]2CCCCC[C@H]2C1: 0

C4H8FNO2S (±0.8 kJ/mol):

CS(=O)(=O)[C@@H]1C[N@]1CF: 16
CS(=O)(=O)[C@@H]1C[N@@]1CF: 0

C7H11ClO2 (±0.8 kJ/mol):

CCC(=O)/C=C\[C@@H](O)CCl: 2
CCC(=O)/C=C/[C@@H](O)CCl: 0

C16H20O2 (±1.2 kJ/mol):

C=C[C@@H](CC(=O)O)C[C@@H](C=C)Cc1ccccc1: 4
C=C[C@H](CC(=O)O)C[C@@H](C=C)Cc1ccccc1: 0

C11H21N (±0.9 kJ/mol):

C=C[C@@H]1CCC[C@@H](C(C)(C)C)N1: 11
C=C[C@@H]1CCC[C@H](C(C)(C)C)N1: 0

C11H14N2O2 (±1 kJ/mol):

C=C[C@@]1(/C=N\O)CCc2cnoc2CC1: 8
C=C[C@@]1(/C=N/O)CCc2cnoc2CC1: 0

C13H26N2 (±1 kJ/mol):

CC(C)(C)[C@@H]1CC[C@@H]2CNCCC[C@H]2N1: 18
CC(C)(C)[C@@H]1CC[C@H]2CNCCC[C@H]2N1: 12
CC(C)(C)[C@@H]1CC[C@@H]2CNCCC[C@@H]2N1: 9
CC(C)(C)[C@@H]1CC[C@H]2CNCCC[C@@H]2N1: 0

C7H9NO4 (±0.9 kJ/mol):

NC(=O)[C@@H]1CC[C@H](C(=O)O)C1=O: 1
NC(=O)[C@@H]1CC[C@@H](C(=O)O)C1=O: 0